**Electron affinities of radicals, calculated (gas phase, 298.15 K, machine-learned potential, ±0.03 eV)**

radical: anion, electron affinity (eV)
COc1c(C)ccc(OC(C)(C(F)F)C(F)F)c1N[NH]: COc1c(C)ccc(OC(C)(C(F)F)C(F)F)c1N[NH-], 0.956
COc1c(C)ccc(OC(C)(C(F)F)C(F)F)c1[N]N: COc1c(C)ccc(OC(C)(C(F)F)C(F)F)c1[N-]N, 1.443
COc1c(C[NH])ccc2c1CC(OC)([N+](=O)[O-])OC(C#N)O2: COc1c(C[NH-])ccc2c1CC(OC)([N+](=O)[O-])OC(C#N)O2, 1.466
COc1c(CN)ccc2c1CC(OC)([N+](=O)[O-])O[C](C#N)O2: COc1c(CN)ccc2c1CC(OC)([N+](=O)[O-])O[C-](C#N)O2, 2.246
COc1c(F)nnc([N+](=O)[O-])c1O[C](CO)C(=O)O: COc1c(F)nnc([N+](=O)[O-])c1O[C-](CO)C(=O)O, 2.869
COc1c(F)nnc([N+](=O)[O-])c1OC1[C](C(=O)O)CSCCC1Cl: COc1c(F)nnc([N+](=O)[O-])c1OC1[C-](C(=O)O)CSCCC1Cl, 3.132
COc1c(Cl)nc(C(C)(C)C)c2c1C([S])O2: COc1c(Cl)nc(C(C)(C)C)c2c1C([S-])O2, 3.277
COc1c(C(F)F)ccnc1C(O)(C([O])=O)C1CS1: COc1c(C(F)F)ccnc1C(O)(C(=O)[O-])C1CS1, 4.256
COc1c(F)nnc([N+](=O)[O-])c1OC1C(Cl)CCSCC1C([O])=O: COc1c(F)nnc([N+](=O)[O-])c1OC1C(Cl)CCSCC1C(=O)[O-], 4.652
COc1c(F)nnc([N+](=O)[O-])c1OC(CO)C([O])=O: COc1c(F)nnc([N+](=O)[O-])c1OC(CO)C(=O)[O-], 4.726